Conformers, computed (isolated molecules, atoms numbered as in the SMILES, hydrogens last, ±0.1 kcal/mol)

NC[C@H]1ONC[C@H]1OCc1ccccc1[C@H](O)[C@@]1(F)CCCCO1

| conformer | shape | energy above the lowest (kcal/mol) |
| --- | --- | --- |
| 1 | H25-N1-C2-C3 60°; N1-C2-C3-O4 175°; C6-C7-O8-C9 -89°; C7-O8-C9-C10 77°; O8-C9-C10-C11 55°; C16 on C18 equatorial; F19 on C18 axial | 0.00 |
| 2 | H25-N1-C2-C3 54°; N1-C2-C3-O4 -57°; C6-C7-O8-C9 -85°; C7-O8-C9-C10 81°; O8-C9-C10-C11 40°; C16 on C18 equatorial; F19 on C18 axial; hydrogen bond N1-H···O8 2.27 Å | 0.77 |
| 3 | H25-N1-C2-C3 61°; N1-C2-C3-O4 56°; C6-C7-O8-C9 -153°; C7-O8-C9-C10 -178°; O8-C9-C10-C11 -1°; C16 on C18 equatorial; F19 on C18 axial | 2.24 |
| 4 | H25-N1-C2-C3 -176°; N1-C2-C3-O4 -52°; C6-C7-O8-C9 -69°; C7-O8-C9-C10 -69°; O8-C9-C10-C11 -44°; C16 on C18 equatorial; F19 on C18 axial | 2.41 |
| 5 | H25-N1-C2-C3 169°; N1-C2-C3-O4 164°; C6-C7-O8-C9 -154°; C7-O8-C9-C10 73°; O8-C9-C10-C11 59°; hydrogen bond O17-H···N1 1.89 Å | 3.11 |

NC[C@H]1ONC[C@H]1OCc1ccccc1[C@@H](O)[C@]1(F)CCCCO1

| conformer | shape | energy above the lowest (kcal/mol) |
| --- | --- | --- |
| 1 | H25-N1-C2-C3 79°; N1-C2-C3-O4 179°; C6-C7-O8-C9 -77°; C7-O8-C9-C10 81°; O8-C9-C10-C11 -119°; C16 on C18 equatorial; F19 on C18 axial | 0.00 |
| 2 | H25-N1-C2-C3 -60°; N1-C2-C3-O4 174°; C6-C7-O8-C9 -82°; C7-O8-C9-C10 -76°; O8-C9-C10-C11 -58°; C16 on C18 equatorial; F19 on C18 axial | 1.04 |
| 3 | H25-N1-C2-C3 -56°; N1-C2-C3-O4 59°; C6-C7-O8-C9 -90°; C7-O8-C9-C10 161°; O8-C9-C10-C11 -118°; C16 on C18 equatorial; F19 on C18 axial; hydrogen bond O17-H···O24 2.02 Å | 3.22 |
| 4 | H25-N1-C2-C3 -55°; N1-C2-C3-O4 55°; C6-C7-O8-C9 -157°; C7-O8-C9-C10 62°; O8-C9-C10-C11 80°; C16 on C18 equatorial; F19 on C18 axial; hydrogen bond O17-H···O24 2.12 Å | 4.16 |
| 5 | H25-N1-C2-C3 -178°; N1-C2-C3-O4 68°; C6-C7-O8-C9 -79°; C7-O8-C9-C10 -170°; O8-C9-C10-C11 -74°; hydrogen bond O17-H···O24 2.07 Å | 6.57 |

C[Si](C)(C)[C@H]1CC[C@@H](c2ccc(F)cc2)C1=O

| conformer | shape | energy above the lowest (kcal/mol) |
| --- | --- | --- |
| 1 | C1-Si2-C5-C6 171°; C7-C8-C9-C10 -2° | 0.00 |
| 2 | C1-Si2-C5-C6 -63°; C7-C8-C9-C10 2° | 0.35 |
| 3 | C1-Si2-C5-C6 60°; C7-C8-C9-C10 -102° | 0.92 |
| 4 | C1-Si2-C5-C6 -56°; C7-C8-C9-C10 -80° | 0.96 |

C[C@H](c1cccc2ccnnc12)[C@H]1Cc2ccccc2CS1

| conformer | shape | energy above the lowest (kcal/mol) |
| --- | --- | --- |
| 1 | C1-C2-C3-C4 -26°; C1-C2-C13-C14 -61° | 0.00 |
| 2 | C1-C2-C3-C4 115°; C1-C2-C13-C14 171° | 0.21 |
| 3 | C1-C2-C3-C4 -52°; C1-C2-C13-C14 -179° | 0.49 |
| 4 | C1-C2-C3-C4 112°; C1-C2-C13-C14 172° | 0.81 |
| 5 | C1-C2-C3-C4 -26°; C1-C2-C13-C14 -70° | 0.87 |

c1coc(CSCc2ccco2)c1

| conformer | shape | energy above the lowest (kcal/mol) |
| --- | --- | --- |
| 1 | O3-C4-C5-S6 66°; C4-C5-S6-C7 64°; C5-S6-C7-C8 64°; S6-C7-C8-C9 -113° | 0.00 |
| 2 | O3-C4-C5-S6 -99°; C4-C5-S6-C7 62°; C5-S6-C7-C8 68°; S6-C7-C8-C9 -99° | 0.31 |
| 3 | O3-C4-C5-S6 72°; C4-C5-S6-C7 59°; C5-S6-C7-C8 -83°; S6-C7-C8-C9 -21° | 0.95 |
| 4 | O3-C4-C5-S6 78°; C4-C5-S6-C7 -73°; C5-S6-C7-C8 -75°; S6-C7-C8-C9 -104° | 1.41 |
| 5 | O3-C4-C5-S6 -127°; C4-C5-S6-C7 -175°; C5-S6-C7-C8 -65°; S6-C7-C8-C9 105° | 2.63 |

O=C(O)[C@H](B(O)OCCO)c1cccc(/C=N\c2cccnn2)n1

| conformer | shape | energy above the lowest (kcal/mol) |
| --- | --- | --- |
| 1 | O1-C2-O3-H25 1°; O1-C2-C4-B5 -3°; C2-C4-B5-O6 -75°; C4-B5-O6-H27 12°; C4-B5-O7-C8 -2°; hydrogen bond O6-H···N22 2.01 Å; hydrogen bond O10-H···O1 2.23 Å | 0.00 |
| 2 | O1-C2-O3-H25 -1°; O1-C2-C4-B5 -132°; C2-C4-B5-O6 -19°; C4-B5-O6-H27 -5°; C4-B5-O7-C8 171° | 0.45 |
| 3 | O1-C2-O3-H25 -1°; O1-C2-C4-B5 109°; C2-C4-B5-O6 -40°; C4-B5-O6-H27 166°; C4-B5-O7-C8 166°; hydrogen bond O6-H···O10 1.87 Å | 1.69 |
| 4 | O1-C2-O3-H25 -3°; O1-C2-C4-B5 95°; C2-C4-B5-O6 -169°; C4-B5-O6-H27 173°; C4-B5-O7-C8 176° | 2.36 |
| 5 | O1-C2-O3-H25 3°; O1-C2-C4-B5 6°; C2-C4-B5-O6 86°; C4-B5-O6-H27 -176°; C4-B5-O7-C8 175° | 7.50 |